Isomers of C12H15NO2 (calculated, isolated molecules, 298.15 K, ±0.2 kcal/mol):

{"isomer": "CN(C)c1cccc(/C=C/CC(=O)O)c1", "enthalpy_above_the_lowest_of_these_kcal_per_mol": 0.0}
{"isomer": "CN(C)c1cccc(/C=C\\CC(=O)O)c1", "enthalpy_above_the_lowest_of_these_kcal_per_mol": 0.4}